# Conformers, computed (isolated molecules, atoms numbered as in the SMILES, hydrogens last, ±0.1 kcal/mol)

## NC[C@H]1C[C@H]1[N+](=O)[O-]

{"conformer": "1", "shape": "H9-N1-C2-C3 -55°; N1-C2-C3-C4 -149°; C4-C5-N6-O7 -167°", "relative_energy_kcal_per_mol": 0.00}
{"conformer": "2", "shape": "H9-N1-C2-C3 -68°; N1-C2-C3-C4 88°; C4-C5-N6-O7 -166°", "relative_energy_kcal_per_mol": 0.48}
{"conformer": "3", "shape": "H9-N1-C2-C3 -69°; N1-C2-C3-C4 -145°; C4-C5-N6-O7 19°", "relative_energy_kcal_per_mol": 0.55}
{"conformer": "4", "shape": "H9-N1-C2-C3 55°; N1-C2-C3-C4 15°; C4-C5-N6-O7 22°", "relative_energy_kcal_per_mol": 1.34}
{"conformer": "5", "shape": "H9-N1-C2-C3 -99°; N1-C2-C3-C4 -29°; C4-C5-N6-O7 -51°", "relative_energy_kcal_per_mol": 2.83}

## Nc1ccc([C@H]2C[C@H]2CCl)cc1

{"conformer": "1", "shape": "H13-N1-C2-C3 -27°; C4-C5-C6-C7 33°; C7-C8-C9-Cl10 161°", "relative_energy_kcal_per_mol": 0.00}
{"conformer": "2", "shape": "H13-N1-C2-C3 -27°; C4-C5-C6-C7 -147°; C7-C8-C9-Cl10 -82°", "relative_energy_kcal_per_mol": 0.44}